**Conformers (calculated, isolated molecules, atoms numbered as in the SMILES, hydrogens last, machine-learned potential, ±0.4 kJ/mol)**

CC(=O)OCCCCF

conformer: shape, relative energy (kJ/mol)
- 1: C1-C2-O4-C5 -179°; C2-O4-C5-C6 -102°; O4-C5-C6-C7 68°; C5-C6-C7-C8 67°; C6-C7-C8-F9 59°, 0.0
- 2: C1-C2-O4-C5 -180°; C2-O4-C5-C6 -180°; O4-C5-C6-C7 64°; C5-C6-C7-C8 178°; C6-C7-C8-F9 -62°, 0.7
- 3: C1-C2-O4-C5 -180°; C2-O4-C5-C6 84°; O4-C5-C6-C7 59°; C5-C6-C7-C8 178°; C6-C7-C8-F9 -62°, 1.5
- 4: C1-C2-O4-C5 -178°; C2-O4-C5-C6 82°; O4-C5-C6-C7 180°; C5-C6-C7-C8 -178°; C6-C7-C8-F9 63°, 2.2
- 5: C1-C2-O4-C5 180°; C2-O4-C5-C6 -179°; O4-C5-C6-C7 -57°; C5-C6-C7-C8 -57°; C6-C7-C8-F9 -56°, 2.5

CC(=O)OCCCCN

- 1: C1-C2-O4-C5 -180°; C2-O4-C5-C6 -178°; O4-C5-C6-C7 64°; C5-C6-C7-C8 178°; C6-C7-C8-N9 -63°, 0.0
- 2: C1-C2-O4-C5 180°; C2-O4-C5-C6 -180°; O4-C5-C6-C7 58°; C5-C6-C7-C8 55°; C6-C7-C8-N9 55°, 0.4
- 3: C1-C2-O4-C5 179°; C2-O4-C5-C6 -81°; O4-C5-C6-C7 -53°; C5-C6-C7-C8 -54°; C6-C7-C8-N9 -54°, 0.6
- 4: C1-C2-O4-C5 -180°; C2-O4-C5-C6 179°; O4-C5-C6-C7 -64°; C5-C6-C7-C8 -178°; C6-C7-C8-N9 -63°, 1.1
- 5: C1-C2-O4-C5 -179°; C2-O4-C5-C6 83°; O4-C5-C6-C7 178°; C5-C6-C7-C8 179°; C6-C7-C8-N9 178°, 1.3

CC(=O)OCCCCc1ccccc1

- 1: C1-C2-O4-C5 179°; C2-O4-C5-C6 -178°; O4-C5-C6-C7 63°; C5-C6-C7-C8 180°; C6-C7-C8-C9 -63°, 0.0
- 2: C1-C2-O4-C5 180°; C2-O4-C5-C6 -177°; O4-C5-C6-C7 57°; C5-C6-C7-C8 59°; C6-C7-C8-C9 58°, 0.5
- 3: C1-C2-O4-C5 178°; C2-O4-C5-C6 -82°; O4-C5-C6-C7 -59°; C5-C6-C7-C8 -180°; C6-C7-C8-C9 64°, 0.5
- 4: C1-C2-O4-C5 -180°; C2-O4-C5-C6 -177°; O4-C5-C6-C7 64°; C5-C6-C7-C8 176°; C6-C7-C8-C9 62°, 0.7
- 5: C1-C2-O4-C5 180°; C2-O4-C5-C6 -179°; O4-C5-C6-C7 64°; C5-C6-C7-C8 178°; C6-C7-C8-C9 -180°, 0.8

CC(=O)OCCCN(C)C

- 1: C1-C2-O4-C5 -180°; C2-O4-C5-C6 -81°; O4-C5-C6-C7 -177°; C5-C6-C7-N8 -52°; C6-C7-N8-C9 -62°, 0.0
- 2: C1-C2-O4-C5 180°; C2-O4-C5-C6 -82°; O4-C5-C6-C7 -62°; C5-C6-C7-N8 -59°; C6-C7-N8-C9 -70°, 2.4
- 3: C1-C2-O4-C5 180°; C2-O4-C5-C6 178°; O4-C5-C6-C7 -176°; C5-C6-C7-N8 -55°; C6-C7-N8-C9 -67°, 3.8
- 4: C1-C2-O4-C5 -180°; C2-O4-C5-C6 -179°; O4-C5-C6-C7 64°; C5-C6-C7-N8 -177°; C6-C7-N8-C9 -70°, 4.7
- 5: C1-C2-O4-C5 -180°; C2-O4-C5-C6 -179°; O4-C5-C6-C7 65°; C5-C6-C7-N8 171°; C6-C7-N8-C9 -170°, 5.4

CC(=O)OCCCN=[N+]=[N-]

- 1: C1-C2-O4-C5 180°; C2-O4-C5-C6 82°; O4-C5-C6-C7 60°; C5-C6-C7-N8 64°; C6-C7-N8-N9 -176°, 0.0
- 2: C1-C2-O4-C5 -178°; C2-O4-C5-C6 -81°; O4-C5-C6-C7 -59°; C5-C6-C7-N8 -63°; C6-C7-N8-N9 176°, 0.1
- 3: C1-C2-O4-C5 -179°; C2-O4-C5-C6 -99°; O4-C5-C6-C7 72°; C5-C6-C7-N8 67°; C6-C7-N8-N9 -143°, 1.5
- 4: C1-C2-O4-C5 -180°; C2-O4-C5-C6 -81°; O4-C5-C6-C7 -180°; C5-C6-C7-N8 62°; C6-C7-N8-N9 180°, 2.1
- 5: C1-C2-O4-C5 180°; C2-O4-C5-C6 180°; O4-C5-C6-C7 -63°; C5-C6-C7-N8 -177°; C6-C7-N8-N9 -178°, 3.3

CC(=O)OCCCP(C)(C)=O

- 1: C1-C2-O4-C5 178°; C2-O4-C5-C6 80°; O4-C5-C6-C7 -180°; C5-C6-C7-P8 58°; C6-C7-P8-C9 52°, 0.0
- 2: C1-C2-O4-C5 177°; C2-O4-C5-C6 -89°; O4-C5-C6-C7 78°; C5-C6-C7-P8 -96°; C6-C7-P8-C9 154°, 0.3
- 3: C1-C2-O4-C5 -178°; C2-O4-C5-C6 -179°; O4-C5-C6-C7 -62°; C5-C6-C7-P8 -176°; C6-C7-P8-C9 -73°, 2.1
- 4: C1-C2-O4-C5 -180°; C2-O4-C5-C6 82°; O4-C5-C6-C7 57°; C5-C6-C7-P8 174°; C6-C7-P8-C9 70°, 2.4
- 5: C1-C2-O4-C5 179°; C2-O4-C5-C6 -81°; O4-C5-C6-C7 180°; C5-C6-C7-P8 176°; C6-C7-P8-C9 -180°, 2.4